One bond to hydrogen stretched or pressed, computed positions (Å) and forces (eV/Å, ±0.009). Atoms in the order of the SMILES, hydrogens last

molecule,bond,relaxed length (Å),length (Å),"force on H, away from its neighbour (eV/Å)",energy above the relaxed shape (eV)
C[Si](C)(C)/C=C\C=N/c1ccc(F)cc1,C4–H22,1.09,1.31,-3.93,0.53
CO[C@H]1CCC[C@H](OO)C1,C1–H13,1.09,1.00,3.68,0.15
COC(=O)[C@H](CC#N)C(=O)O,C1–H14,1.08,1.19,-2.68,0.16
C#CCCC[C@H](Br)C(N)=O,C4–H15,1.09,1.00,3.69,0.15
O=C(C[SiH3])[C@H](O)[C@@H]1CO1,Si4–H14,1.48,1.91,-3.27,0.99
NC[SiH2]CCCO,O7–H20,0.97,0.84,9.10,0.46
O=C(CCCO)/N=C\F,C4–H13,1.09,0.96,6.34,0.36

# C[Si](C)(C)/C=C\C=N/c1ccc(F)cc1

atom x y z Fx Fy Fz
C1 -2.95 -1.74 1.30 0.00 0.00 -0.02
Si2 -2.67 -0.89 -0.34 0.12 -0.17 0.04
C3 -3.17 0.90 -0.25 -0.02 -0.01 -0.04
C4 -3.66 -1.75 -1.67 0.89 -3.24 -0.25
C5 -0.87 -1.04 -0.86 -0.02 0.01 -0.02
C6 0.22 -0.50 -0.30 0.00 0.01 0.02
C7 0.17 0.29 0.93 0.02 -0.01 -0.01
N8 1.12 0.94 1.50 0.01 0.00 0.00
C9 2.38 1.03 0.87 -0.04 0.01 -0.03
C10 2.53 1.66 -0.37 0.04 0.00 0.00
C11 3.79 1.82 -0.93 -0.02 -0.03 0.05
C12 4.89 1.34 -0.25 0.00 0.01 -0.02
F13 6.11 1.49 -0.79 0.00 -0.01 0.01
C14 4.77 0.72 0.98 0.04 0.00 0.00
C15 3.51 0.58 1.55 0.00 -0.02 0.04
H16 -2.38 -1.26 2.10 0.00 0.01 0.02
H17 -2.65 -2.78 1.26 0.00 0.01 -0.01
H18 -4.00 -1.69 1.58 -0.01 0.00 0.00
H19 -2.63 1.44 0.53 0.01 -0.01 -0.01
H20 -2.99 1.41 -1.20 0.00 0.00 0.01
H21 -4.24 0.99 -0.03 -0.02 0.01 0.00
H22 -3.32 -3.01 -1.77 -1.04 3.78 0.31
H23 -4.73 -1.72 -1.44 0.04 -0.20 -0.02
H24 -3.51 -1.28 -2.64 0.05 -0.20 -0.04
H25 -0.68 -1.63 -1.76 -0.01 0.00 0.01
H26 1.21 -0.65 -0.73 0.01 0.00 0.00
H27 -0.79 0.31 1.45 -0.01 0.00 0.01
H28 1.65 2.04 -0.88 -0.01 0.00 0.00
H29 3.92 2.31 -1.88 0.00 0.01 -0.02
H30 5.66 0.36 1.49 -0.02 0.00 -0.01
H31 3.39 0.12 2.52 0.00 0.01 -0.01

# CO[C@H]1CCC[C@H](OO)C1

atom x y z Fx Fy Fz
C1 1.95 -1.85 -0.52 -0.64 -2.55 2.22
O2 1.02 -1.43 0.45 -0.09 0.02 0.12
C3 -0.29 -1.23 -0.08 0.02 0.01 0.00
C4 -1.20 -1.00 1.12 -0.01 -0.04 0.01
C5 -0.87 0.31 1.82 -0.01 0.00 0.02
C6 -0.93 1.49 0.86 0.01 0.00 -0.03
C7 0.00 1.24 -0.32 0.00 0.01 0.02
O8 -0.16 2.38 -1.17 0.01 -0.01 0.00
O9 0.82 2.25 -2.23 0.01 0.02 0.02
C10 -0.36 -0.05 -1.04 0.01 0.00 0.00
H11 1.59 -2.73 -1.05 0.00 -0.06 0.05
H12 2.86 -2.11 0.02 -0.03 -0.07 0.03
H13 2.17 -1.13 -1.18 0.74 2.67 -2.42
H14 -0.59 -2.15 -0.61 0.00 -0.01 -0.01
H15 -1.10 -1.84 1.81 0.00 0.02 -0.01
H16 -2.23 -0.98 0.76 0.00 0.00 0.00
H17 0.12 0.24 2.25 0.00 0.00 0.00
H18 -1.57 0.47 2.64 0.01 0.01 0.00
H19 -1.95 1.61 0.47 0.00 0.00 0.00
H20 -0.65 2.42 1.36 0.00 0.00 0.00
H21 1.03 1.21 0.03 -0.01 0.00 -0.01
H22 1.40 2.99 -2.01 -0.02 -0.01 -0.01
H23 -1.37 0.03 -1.42 -0.01 0.00 0.00
H24 0.30 -0.19 -1.89 0.00 -0.01 0.00

# COC(=O)[C@H](CC#N)C(=O)O

atom x y z Fx Fy Fz
C1 2.09 2.15 -0.52 -0.53 1.28 1.96
O2 1.45 0.86 -0.41 0.09 0.12 0.03
C3 0.12 0.91 -0.36 -0.08 0.01 -0.01
O4 -0.54 1.91 -0.41 0.01 -0.01 0.00
C5 -0.46 -0.49 -0.24 -0.02 -0.02 0.01
C6 -1.95 -0.40 0.07 0.04 -0.01 0.00
C7 -2.59 -1.72 0.01 0.01 0.04 0.00
N8 -3.06 -2.77 -0.05 -0.01 -0.04 0.00
C9 0.27 -1.26 0.85 -0.01 0.02 0.05
O10 0.10 -1.05 2.02 0.01 -0.01 -0.05
O11 1.10 -2.17 0.35 0.00 0.00 0.02
H12 3.15 1.94 -0.57 -0.04 0.04 0.09
H13 1.75 2.65 -1.42 -0.04 0.05 0.08
H14 1.83 2.82 0.43 0.59 -1.49 -2.15
H15 -0.29 -1.00 -1.20 0.00 0.00 0.00
H16 -2.44 0.27 -0.64 -0.01 0.01 -0.01
H17 -2.09 0.02 1.07 0.00 0.00 0.01
H18 1.52 -2.60 1.11 0.00 0.00 -0.01

# C#CCCC[C@H](Br)C(N)=O

atom x y z Fx Fy Fz
C1 2.25 -2.17 -1.58 0.01 -0.01 -0.02
C2 1.87 -1.72 -0.53 0.00 0.01 0.02
C3 1.39 -1.13 0.72 -0.05 -0.04 0.01
C4 1.17 0.39 0.61 -3.10 -1.57 0.38
C5 0.30 0.81 -0.57 -0.07 -0.05 -0.03
C6 -1.07 0.14 -0.58 0.02 0.01 -0.01
Br7 -2.06 0.75 -2.16 0.00 0.00 0.00
C8 -1.83 0.40 0.71 0.00 -0.02 0.01
N9 -2.51 1.56 0.81 0.01 -0.01 0.02
O10 -1.72 -0.40 1.62 0.00 0.01 -0.01
H11 2.59 -2.59 -2.49 0.00 0.01 0.01
H12 2.10 -1.33 1.52 0.00 0.01 -0.01
H13 0.45 -1.61 1.01 0.02 -0.01 0.00
H14 0.73 0.73 1.55 -0.06 -0.03 0.00
H15 2.06 0.84 0.51 3.27 1.66 -0.37
H16 0.80 0.55 -1.50 -0.01 0.00 0.02
H17 0.17 1.89 -0.56 0.00 0.01 0.01
H18 -0.99 -0.93 -0.71 0.00 0.00 0.00
H19 -2.75 2.07 -0.02 -0.01 0.01 -0.02
H20 -3.04 1.71 1.65 0.00 0.00 0.00

# O=C(C[SiH3])[C@H](O)[C@@H]1CO1

atom x y z Fx Fy Fz
O1 0.91 0.00 2.14 -0.01 -0.03 -0.01
C2 0.54 -0.56 1.13 -0.05 0.07 0.06
C3 1.41 -1.46 0.32 0.13 0.08 0.03
Si4 2.28 -0.53 -1.07 1.80 1.93 1.15
C5 -0.91 -0.33 0.66 0.01 0.00 -0.01
O6 -1.21 -0.94 -0.57 0.00 -0.03 0.02
C7 -1.19 1.16 0.61 0.01 0.00 -0.02
C8 -2.32 1.68 -0.15 0.02 0.01 0.00
O9 -0.99 1.73 -0.70 -0.02 -0.01 0.02
H10 0.82 -2.26 -0.13 0.01 0.01 -0.05
H11 2.17 -1.88 0.98 0.00 -0.01 0.00
H12 1.29 0.16 -1.91 0.08 0.07 0.05
H13 3.03 -1.50 -1.89 0.07 0.08 0.05
H14 3.48 0.75 -0.32 -2.06 -2.20 -1.27
H15 -1.54 -0.78 1.43 -0.01 0.00 0.01
H16 -1.00 -0.29 -1.25 0.00 0.03 -0.02
H17 -0.77 1.74 1.42 0.00 0.00 0.01
H18 -2.98 0.98 -0.64 -0.01 -0.01 -0.01
H19 -2.73 2.64 0.11 0.00 0.00 0.00

# NC[SiH2]CCCO

atom x y z Fx Fy Fz
N1 2.02 0.28 0.88 -0.01 0.00 0.00
C2 1.03 1.03 1.67 0.02 0.00 0.00
Si3 -0.71 0.36 1.49 0.00 -0.02 0.00
C4 -1.40 0.46 -0.27 0.01 0.02 0.02
C5 -1.28 -0.82 -1.11 -0.02 0.02 -0.03
C6 0.15 -1.27 -1.34 0.13 -0.02 0.10
O7 0.95 -0.25 -1.94 3.30 -2.02 8.13
H8 1.87 0.42 -0.12 0.00 -0.01 0.01
H9 2.95 0.61 1.08 0.00 0.01 0.00
H10 1.02 2.11 1.46 0.00 0.00 0.00
H11 1.29 0.93 2.72 -0.01 0.00 -0.01
H12 -1.57 1.18 2.37 0.00 0.00 0.00
H13 -0.76 -1.04 1.95 0.00 0.01 -0.01
H14 -0.91 1.29 -0.78 0.00 0.00 0.00
H15 -2.45 0.73 -0.18 -0.01 0.00 -0.01
H16 -1.81 -1.64 -0.62 0.01 0.00 0.00
H17 -1.77 -0.67 -2.08 -0.01 0.00 0.00
H18 0.64 -1.50 -0.40 -0.03 -0.02 -0.01
H19 0.16 -2.17 -1.96 0.01 0.04 0.00
H20 0.63 -0.07 -2.70 -3.39 1.99 -8.21

# O=C(CCCO)/N=C\F

atom x y z Fx Fy Fz
O1 0.70 -1.10 1.36 0.00 0.01 0.00
C2 0.39 0.05 1.20 0.00 0.02 0.00
C3 0.53 0.81 -0.10 -0.05 -0.08 0.07
C4 1.03 -0.04 -1.25 -2.56 -3.56 4.16
C5 -0.07 -0.84 -1.93 -0.03 -0.06 0.09
O6 -0.87 -1.57 -1.02 0.00 -0.04 0.01
N7 -0.03 0.85 2.28 -0.02 -0.01 0.01
C8 -1.23 0.91 2.61 0.03 0.00 -0.03
F9 -2.22 0.26 1.98 -0.01 -0.01 0.01
H10 -0.44 1.26 -0.32 0.00 0.00 0.00
H11 1.21 1.64 0.11 0.01 0.00 -0.01
H12 1.80 -0.72 -0.88 -0.06 -0.05 0.06
H13 1.45 0.52 -1.91 2.72 3.73 -4.35
H14 -0.76 -0.15 -2.44 0.00 0.01 -0.01
H15 0.36 -1.49 -2.69 0.00 0.00 0.00
H16 -0.29 -1.96 -0.36 -0.03 0.02 -0.03
H17 -1.60 1.50 3.44 0.00 0.01 0.01